Heats of reaction, calculated (gas phase, 298.15 K, from a machine-learned potential, ±0.7 kcal/mol):

reaction	heat of reaction (kcal/mol)	ΔG (kcal/mol)
CSN1CCC(S(C)(=O)=O)C1Cl + hydrogen chloride, Cl → CSN1CCC(S(C)(=O)=O)C1 + chlorine, ClCl	33.5	33.0
CSN1CCC(S(=O)(=O)CCl)C1 + hydrogen chloride, Cl → CSN1CCC(S(C)(=O)=O)C1 + chlorine, ClCl	21.7	21.0